Conformers of COC(=O)[P@@H]Cc1ccc([N+](=O)[O-])cc1, computed (isolated molecules, atoms numbered as in the SMILES, hydrogens last, ±0.1 kcal/mol):

conformer: shape | relative energy (kcal/mol)
1: C1-O2-C3-O4 1°; O2-C3-P5-C6 -144°; C3-P5-C6-C7 62°; P5-C6-C7-C8 81°; C9-C10-N11-O12 1° | 0.00
2: C1-O2-C3-O4 0°; O2-C3-P5-C6 -166°; C3-P5-C6-C7 -92°; P5-C6-C7-C8 95°; C9-C10-N11-O12 -1° | 1.14
3: C1-O2-C3-O4 2°; O2-C3-P5-C6 51°; C3-P5-C6-C7 52°; P5-C6-C7-C8 80°; C9-C10-N11-O12 -178° | 1.35
4: C1-O2-C3-O4 0°; O2-C3-P5-C6 -154°; C3-P5-C6-C7 165°; P5-C6-C7-C8 -93°; C9-C10-N11-O12 0° | 1.63